**Calculated enthalpies of isomers (isolated molecules, 298.15 K)**

C13H11N3O2 (±1.2 kJ/mol):

| isomer | ΔH relative to the lowest isomer listed (kJ/mol) |
| --- | --- |
| O=[N+]([O-])c1ccc(/C=N/Cc2ccncc2)cc1 | 0 |
| O=[N+]([O-])c1ccc(/C=N\Cc2ccncc2)cc1 | 23 |

C14H19F2N3O2 (±4 kJ/mol):

| isomer | ΔH relative to the lowest isomer listed (kJ/mol) |
| --- | --- |
| N[C@@H]1CC[C@H](CC(=O)[C@@H]2Cc3ncoc3C2)N(C(F)F)C1 | 60 |
| COC(=O)[C@@H]1CCCC[C@@H](/C=C/n2cnc(C(F)F)n2)C1 | 61 |
| CC(C)(C(=O)O)[C@@H]1C[C@H](NN)Cc2nc(C(F)F)ccc21 | 0 |